**Calculated heats of reaction (isolated molecules, 298.15 K, ±0.7 kcal/mol)**

reaction: reaction enthalpy (kcal/mol)
CN(C)C1CCCCC1CN + ClCl → CN(C)C1CCCC(Cl)C1CN + Cl: -32.4
Nc1ccsc1CCO + ClCl → Nc1cc(Cl)sc1CCO + Cl: -25.5
CN(CCN)C(=O)CC(F)(F)F + C → CCC(=O)N(C)CCN + FC(F)F: 5.8